**Calculated heats of reaction (gas phase, 298.15 K, ±0.6 kcal/mol)**

reaction	type	heat of reaction (kcal/mol)
CON1CCOC(C)C1 + ClCl (chlorine) = CON1CC(C)OCC1Cl + Cl (hydrogen chloride)	chlorination of a saturated carbon	-31.3
CON1CCOC(C=O)C1 + O (water) = CON1CCOC(C(O)O)C1	hydration of the carbonyl group	-9.0